# Calculated reaction enthalpies from bond strengths (gas phase, 298.15 K, bond dissociation enthalpies in kJ/mol, ±2 kJ/mol)

COC(=O)c1ccnc(C=O)c1 + hydrogen bromide, Br -> bromomethane, CBr + O=Cc1cc(C(=O)O)ccn1; broken C-O in COC(=O)c1ccnc(C=O)c1 375.3, Br-H in hydrogen bromide, Br 364.7; formed C-Br in bromomethane, CBr 293.5, O-H in O=Cc1cc(C(=O)O)ccn1 464.6; ΔH 740.0 - 758.1 = -18.1 kJ/mol